Geometry (computed, gas phase, Å, at the energy minimum)

O=C(Nc1nnco1)[C@]12CCC[C@]13CCC[C@H]3CN2, C13H18N4O2

37
C13H18N4O2
C 0.189 1.421 0.820
C -1.537 1.582 -1.012
H -3.198 0.821 -2.217
C -0.796 -0.644 -0.306
H -0.345 -1.037 1.771
H 2.016 1.344 -0.025
H 1.905 -0.895 -2.281
C 2.888 2.630 3.797
C 0.436 -1.433 -0.743
C -0.325 0.821 -0.486
C -1.087 -1.324 1.026
H 2.778 2.796 4.852
O -0.552 1.737 1.724
C -0.929 -2.826 0.652
N 1.561 1.519 0.864
H -0.525 -3.396 1.486
H -0.535 -3.233 -1.474
H 1.200 -1.240 0.019
H -1.898 -3.259 0.411
H 0.601 1.353 -2.268
C 2.314 2.055 1.871
N 3.902 2.876 3.050
N 0.753 0.705 -1.507
H -1.905 -1.588 -1.975
C 0.877 -0.695 -1.983
C -2.161 0.586 -1.985
H 0.852 -3.555 -0.448
H -1.261 2.534 -1.467
H -2.205 1.786 -0.176
H -2.070 -1.094 1.433
H -1.612 0.585 -2.928
C -2.011 -0.763 -1.271
H -2.904 -0.964 -0.677
N 3.523 2.496 1.753
C 0.009 -2.884 -0.597
H 0.219 -0.914 -2.831
O 1.831 2.099 3.126

Rotational constants (GHz): 0.759, 0.243, 0.231

O=C(Nc1nnco1)[C@]12CCC[C@]13CCC[C@@H]3CN2, C13H18N4O2

37
C13H18N4O2
C 0.175 -1.173 0.360
H -0.464 -3.040 -0.615
C -1.860 -0.466 1.589
N 1.423 5.195 -0.948
C -1.589 -1.359 -1.350
C 0.029 -1.918 1.683
C 1.682 -0.678 -1.486
H 0.457 -2.920 1.632
C 1.612 -0.743 0.036
N -1.492 0.028 -0.885
H 0.514 -1.857 -2.931
C 0.872 -1.904 -1.903
H 2.283 -1.531 0.390
N 0.640 4.103 -1.352
O 0.109 1.580 1.940
C -1.470 -1.901 1.955
C -0.282 -2.000 -0.888
H 2.344 5.562 0.933
H 1.501 -2.792 -1.818
O 1.264 3.782 0.749
H -1.723 -2.150 2.984
H -2.442 -1.877 -0.897
H 1.208 0.232 -1.853
C -0.900 -0.025 0.454
H -1.975 -2.619 1.307
H -2.408 0.460 -0.852
C -0.241 1.304 0.814
C 0.591 3.325 -0.321
H -0.417 1.759 -1.150
H 0.553 -1.362 2.464
H 2.703 -0.695 -1.864
C 1.753 4.960 0.269
H -1.703 0.184 2.448
H -1.713 -1.386 -2.432
H -2.900 -0.369 1.273
N -0.045 2.116 -0.279
H 1.910 0.175 0.541

Rotational constants (GHz): 0.757, 0.267, 0.240